Calculated forces (±0.009 eV/Å), one bond to hydrogen stretched or pressed. Atoms in the order of the SMILES, hydrogens last

molecule	bond	relaxed length (Å)	length (Å)	force on H, away from its neighbour (eV/Å)	energy above the relaxed shape (eV)
CC(=O)c1ccc(Oc2ccccc2)o1	C10–H21	1.081	1.404	-4.793	1.042